Heats of reaction (computed, gas phase, 298.15 K, ±0.03 eV)

reaction: reaction enthalpy (eV)
- COC(=O)N1CCN(CO)CC1 + O (water) = CO (methanol) + O=C(O)N1CCN(CO)CC1: 0.180
- COC(=O)N1CCN(CO)CC1 + ClCl (chlorine) = COC(=O)N1CCN(C(O)Cl)CC1 + Cl (hydrogen chloride): -1.570
- COC(=O)N1CCN(CO)CC1 + ClCl (chlorine) = O=C(OCCl)N1CCN(CO)CC1 + Cl (hydrogen chloride): -1.187
- COC(=O)N1CCN(CO)CC1 = COC(=O)N1CCN(C=O)CC1 + [H][H] (hydrogen): 0.095